## Enthalpies of isomers, computed (isolated molecules, 298.15 K)

### C11H21NO3S (±0.011 eV)

| isomer | relative enthalpy (eV) |
| --- | --- |
| COC(=O)[C@@]1(OC)C[C@@H](C)SC[C@@H]1N(C)C | 0.000 |
| COC(=O)[C@@]1(OC)C[C@@H](C)SC[C@H]1N(C)C | 0.140 |
| COC(=O)[C@@]1(OC)C[C@H](C)SC[C@@H]1N(C)C | 0.157 |
| COC(=O)[C@@]1(OC)C[C@H](C)SC[C@H]1N(C)C | 0.242 |

### C3H6BrClO2S (±0.016 eV)

| isomer | relative enthalpy (eV) |
| --- | --- |
| CS(=O)(=O)C[C@@H](Cl)Br | 0.000 |
| CS(=O)(=O)[C@@H](Cl)CBr | 0.001 |

### C14H23NO5S (±0.013 eV)

| isomer | relative enthalpy (eV) |
| --- | --- |
| CS[C@@]1(NC(C)=O)[C@@H](C(C)=O)OCCC[C@]1(C=O)CCO | 0.000 |
| CS[C@@]1(NC(C)=O)[C@@H](C(C)=O)OCCC[C@@]1(C=O)CCO | 0.057 |
| CS[C@@]1(NC(C)=O)[C@H](C(C)=O)OCCC[C@]1(C=O)CCO | 0.110 |
| CS[C@@]1(NC(C)=O)[C@H](C(C)=O)OCCC[C@@]1(C=O)CCO | 0.140 |

### C13H21NO3 (±0.03 eV)

| isomer | relative enthalpy (eV) |
| --- | --- |
| CC(=O)[C@@H]1CC[C@@H]2CCC[C@H](C(=O)O)N[C@H]2C1 | 0.000 |
| CC1([C@@H](O)c2cnc(CCO)o2)CCCCC1 | 0.928 |
| COC(=O)N1CCCC[C@@H]2C[C@H]3OCCC[C@@]231 | 1.296 |
| O=C[C@@H]1CC[C@@H]2CCCO[C@H]3[C@H](O)NCC[C@]213 | 1.556 |
| CC(C)(C)n1c(CCO)cc(C=O)c1CCO | 1.600 |
| C=C(C(C)C)[C@@]12COC[C@@](/C=N/O)(CO)[C@@H]1C2 | 4.152 |

### C12H16F3NO (±0.03 eV)

| isomer | relative enthalpy (eV) |
| --- | --- |
| CC(C)C[C@@](N)(O)c1ccc(C(F)(F)F)cc1 | 0.000 |
| NC[C@@H](CCO)Cc1ccc(C(F)(F)F)cc1 | 0.372 |
| COC[C@@H](CN)Cc1ccc(C(F)(F)F)cc1 | 0.841 |
| FC(F)(F)Oc1ccn(CCC2CCCC2)c1 | 0.859 |
| CN(C)c1occ2c1CCC[C@@H](C(F)(F)F)C2 | 0.964 |
| COc1ccccc1[C@@H](C)N(C)CC(F)(F)F | 1.145 |

### C12H9F2NO3 (±0.012 eV)

| isomer | relative enthalpy (eV) |
| --- | --- |
| C=C/C=C(/C(=O)C(F)F)c1ccc([N+](=O)[O-])cc1 | 0.000 |
| C=C/C=C(\C(=O)C(F)F)c1ccc([N+](=O)[O-])cc1 | 0.113 |